Effects of one substituent (calculated, isolated molecules, 298.15 K, ±3 kJ/mol)

Bond dissociation enthalpy:

| substituent | molecule | product | bond dissociation enthalpy (kJ/mol) |
| --- | --- | --- | --- |
| cyclopropyl | CN(C)N1CCC(C2CC2)CC1 | CN(C)N1[CH]CC(C2CC2)CC1 + [H] | 361.0 |
| carbamoyl | CN(C)N1CCC(C(N)=O)CC1 | CN(C)N1[CH]CC(C(N)=O)CC1 + [H] | 384.6 |
| acetyl | CC(=O)C1CCN(N(C)C)CC1 | CC(=O)C1C[CH]N(N(C)C)CC1 + [H] | 384.7 |
| dimethylamino | CN(C)C1CCN(N(C)C)CC1 | CN(C)C1C[CH]N(N(C)C)CC1 + [H] | 384.8 |
| amino | CN(C)N1CCC(N)CC1 | CN(C)N1[CH]CC(N)CC1 + [H] | 384.9 |
| formyl | CN(C)N1CCC(C=O)CC1 | CN(C)N1[CH]CC(C=O)CC1 + [H] | 384.9 |
| ethynyl | C#CC1CCN(N(C)C)CC1 | C#CC1C[CH]N(N(C)C)CC1 + [H] | 385.1 |
| methylthio | CSC1CCN(N(C)C)CC1 | CSC1C[CH]N(N(C)C)CC1 + [H] | 385.1 |
| methoxycarbonyl | COC(=O)C1CCN(N(C)C)CC1 | COC(=O)C1C[CH]N(N(C)C)CC1 + [H] | 385.1 |
| bromo | CN(C)N1CCC(Br)CC1 | CN(C)N1[CH]CC(Br)CC1 + [H] | 385.2 |
| ethyl | CCC1CCN(N(C)C)CC1 | CCC1C[CH]N(N(C)C)CC1 + [H] | 385.2 |
| aminomethyl | CN(C)N1CCC(CN)CC1 | CN(C)N1[CH]CC(CN)CC1 + [H] | 385.2 |
| nitro | CN(C)N1CCC([N+](=O)[O-])CC1 | CN(C)N1[CH]CC([N+](=O)[O-])CC1 + [H] | 385.3 |
| benzyl | CN(C)N1CCC(Cc2ccccc2)CC1 | CN(C)N1[CH]CC(Cc2ccccc2)CC1 + [H] | 385.4 |
| vinyl | C=CC1CCN(N(C)C)CC1 | C=CC1C[CH]N(N(C)C)CC1 + [H] | 385.4 |
| H | CN(C)N1CCCCC1 | CN(C)N1[CH]CCCC1 + [H] | 385.6 |
| tert-butyl | CN(C)N1CCC(C(C)(C)C)CC1 | CN(C)N1[CH]CC(C(C)(C)C)CC1 + [H] | 385.6 |
| chloro | CN(C)N1CCC(Cl)CC1 | CN(C)N1[CH]CC(Cl)CC1 + [H] | 385.6 |
| phenyl | CN(C)N1CCC(c2ccccc2)CC1 | CN(C)N1[CH]CC(c2ccccc2)CC1 + [H] | 385.7 |
| hydroxy | CN(C)N1CCC(O)CC1 | CN(C)N1[CH]CC(O)CC1 + [H] | 385.8 |
| acetamido | CC(=O)NC1CCN(N(C)C)CC1 | CC(=O)NC1C[CH]N(N(C)C)CC1 + [H] | 385.8 |
| mercapto | CN(C)N1CCC(S)CC1 | CN(C)N1[CH]CC(S)CC1 + [H] | 385.9 |
| hydroxymethyl | CN(C)N1CCC(CO)CC1 | CN(C)N1[CH]CC(CO)CC1 + [H] | 385.9 |
| cyano | CN(C)N1CCC(C#N)CC1 | CN(C)N1[CH]CC(C#N)CC1 + [H] | 385.9 |
| trifluoromethyl | CN(C)N1CCC(C(F)(F)F)CC1 | CN(C)N1[CH]CC(C(F)(F)F)CC1 + [H] | 386.6 |
| methoxy | COC1CCN(N(C)C)CC1 | COC1C[CH]N(N(C)C)CC1 + [H] | 387.0 |
| methylsulfonyl | CN(C)N1CCC(S(C)(=O)=O)CC1 | CN(C)N1[CH]CC(S(C)(=O)=O)CC1 + [H] | 387.4 |
| isopropyl | CC(C)C1CCN(N(C)C)CC1 | CC(C)C1C[CH]N(N(C)C)CC1 + [H] | 388.2 |
| fluoro | CN(C)N1CCC(F)CC1 | CN(C)N1[CH]CC(F)CC1 + [H] | 388.7 |
| carboxy | CN(C)N1CCC(C(=O)O)CC1 | CN(C)N1[CH]CC(C(=O)O)CC1 + [H] | 389.3 |

| substituent | molecule | product | bond dissociation enthalpy (kJ/mol) |
| --- | --- | --- | --- |
| vinyl | C=CCNC(=O)NCc1ccccc1 | [CH2]C=C + [NH]C(=O)NCc1ccccc1 | 318.1 |
| ethynyl | C#CCNC(=O)NCc1ccccc1 | C#C[CH2] + [NH]C(=O)NCc1ccccc1 | 322.9 |
| phenyl | O=C(NCc1ccccc1)NCc1ccccc1 | [NH]C(=O)NCc1ccccc1 + [CH2]c1ccccc1 | 331.5 |
| cyano | N#CCNC(=O)NCc1ccccc1 | [CH2]C#N + [NH]C(=O)NCc1ccccc1 | 336.9 |
| methylthio | CSCNC(=O)NCc1ccccc1 | [CH2]SC + [NH]C(=O)NCc1ccccc1 | 353.9 |
| formyl | O=CCNC(=O)NCc1ccccc1 | [CH2]C=O + [NH]C(=O)NCc1ccccc1 | 354.0 |
| mercapto | O=C(NCS)NCc1ccccc1 | [NH]C(=O)NCc1ccccc1 + [CH2]S | 357.4 |
| dimethylamino | CN(C)CNC(=O)NCc1ccccc1 | [CH2]N(C)C + [NH]C(=O)NCc1ccccc1 | 360.5 |
| acetyl | CC(=O)CNC(=O)NCc1ccccc1 | [CH2]C(C)=O + [NH]C(=O)NCc1ccccc1 | 362.3 |
| carboxy | O=C(O)CNC(=O)NCc1ccccc1 | [CH2]C(=O)O + [NH]C(=O)NCc1ccccc1 | 364.0 |
| methoxycarbonyl | COC(=O)CNC(=O)NCc1ccccc1 | [CH2]C(=O)OC + [NH]C(=O)NCc1ccccc1 | 365.0 |
| amino | NCNC(=O)NCc1ccccc1 | [CH2]N + [NH]C(=O)NCc1ccccc1 | 366.5 |
| cyclopropyl | O=C(NCc1ccccc1)NCC1CC1 | [NH]C(=O)NCc1ccccc1 + [CH2]C1CC1 | 369.8 |
| H | CNC(=O)NCc1ccccc1 | [CH3] + [NH]C(=O)NCc1ccccc1 | 373.5 |
| carbamoyl | NC(=O)CNC(=O)NCc1ccccc1 | [CH2]C(N)=O + [NH]C(=O)NCc1ccccc1 | 374.1 |
| acetamido | CC(=O)NCNC(=O)NCc1ccccc1 | [CH2]NC(C)=O + [NH]C(=O)NCc1ccccc1 | 375.5 |
| chloro | O=C(NCCl)NCc1ccccc1 | [NH]C(=O)NCc1ccccc1 + [CH2]Cl | 378.0 |
| methyl | CCNC(=O)NCc1ccccc1 | [CH2]C + [NH]C(=O)NCc1ccccc1 | 378.3 |
| ethyl | CCCNC(=O)NCc1ccccc1 | [CH2]CC + [NH]C(=O)NCc1ccccc1 | 380.2 |
| methoxy | COCNC(=O)NCc1ccccc1 | [CH2]OC + [NH]C(=O)NCc1ccccc1 | 383.4 |
| bromo | O=C(NCBr)NCc1ccccc1 | [NH]C(=O)NCc1ccccc1 + [CH2]Br | 383.7 |
| isopropyl | CC(C)CNC(=O)NCc1ccccc1 | [CH2]C(C)C + [NH]C(=O)NCc1ccccc1 | 384.3 |
| trifluoromethyl | O=C(NCc1ccccc1)NCC(F)(F)F | [NH]C(=O)NCc1ccccc1 + [CH2]C(F)(F)F | 385.1 |
| tert-butyl | CC(C)(C)CNC(=O)NCc1ccccc1 | [CH2]C(C)(C)C + [NH]C(=O)NCc1ccccc1 | 388.6 |
| aminomethyl | NCCNC(=O)NCc1ccccc1 | [CH2]CN + [NH]C(=O)NCc1ccccc1 | 388.9 |
| hydroxymethyl | O=C(NCCO)NCc1ccccc1 | [NH]C(=O)NCc1ccccc1 + [CH2]CO | 389.5 |
| nitro | O=C(NCc1ccccc1)NC[N+](=O)[O-] | [NH]C(=O)NCc1ccccc1 + [CH2][N+](=O)[O-] | 390.4 |
| hydroxy | O=C(NCO)NCc1ccccc1 | [NH]C(=O)NCc1ccccc1 + [CH2]O | 393.8 |
| methylsulfonyl | CS(=O)(=O)CNC(=O)NCc1ccccc1 | [CH2]S(C)(=O)=O + [NH]C(=O)NCc1ccccc1 | 399.1 |
| acetoxy | CC(=O)OCNC(=O)NCc1ccccc1 | [CH2]OC(C)=O + [NH]C(=O)NCc1ccccc1 | 400.5 |
| fluoro | O=C(NCF)NCc1ccccc1 | [NH]C(=O)NCc1ccccc1 + [CH2]F | 404.5 |

Deprotonation enthalpy:

| substituent | molecule | product | deprotonation enthalpy (kJ/mol) |
| --- | --- | --- | --- |
| phenoxy | C=CC(O)CC(=O)COc1ccccc1 | C=CC(O)CC(=O)[CH-]Oc1ccccc1 | 1438.1 |
| bromo | C=CC(O)CC(=O)CBr | C=CC(O)CC(=O)[CH-]Br | 1447.9 |
| 2-hydroxyethyl | C=CC(O)CC(=O)CCCO | C=CC(O)CC(=O)[CH-]CCO | 1448.9 |
| trimethylsilyl | C=CC(O)CC(=O)C[Si](C)(C)C | C=CC(O)CC(=O)[CH-][Si](C)(C)C | 1450.7 |
| benzyl | C=CC(O)CC(=O)CCc1ccccc1 | C=CC(O)CC(=O)[CH-]Cc1ccccc1 | 1454.4 |
| fluoro | C=CC(O)CC(=O)CF | C=CC(O)CC(=O)[CH-]F | 1468.8 |
| H | C=CC(O)CC(C)=O | C=CC(O)CC([CH2-])=O | 1482.0 |